Conformers, calculated (isolated molecules, atoms numbered as in the SMILES, hydrogens last, ±0.4 kJ/mol)

CS(=O)(=O)[C@H]1CS[C@H](C[N+](=O)[O-])C1:

conformer	shape	ΔE (kJ/mol)
1	C1-S2-C5-C6 175°; S7-C8-C9-N10 179°; C8-C9-N10-O11 -76°	0.00
2	C1-S2-C5-C6 62°; S7-C8-C9-N10 175°; C8-C9-N10-O11 -70°	4.07
3	C1-S2-C5-C6 170°; S7-C8-C9-N10 -67°; C8-C9-N10-O11 104°	6.23
4	C1-S2-C5-C6 -69°; S7-C8-C9-N10 174°; C8-C9-N10-O11 -72°	8.60
5	C1-S2-C5-C6 171°; S7-C8-C9-N10 177°; C8-C9-N10-O11 -88°	9.13

CS(=O)(=O)[C@H]1CS[C@@H](C[N+](=O)[O-])C1:

conformer	shape	ΔE (kJ/mol)
1	C1-S2-C5-C6 177°; S7-C8-C9-N10 -179°; C8-C9-N10-O11 -107°	0.00
2	C1-S2-C5-C6 62°; S7-C8-C9-N10 -63°; C8-C9-N10-O11 -9°	1.24
3	C1-S2-C5-C6 63°; S7-C8-C9-N10 -177°; C8-C9-N10-O11 -110°	1.81
4	C1-S2-C5-C6 174°; S7-C8-C9-N10 -63°; C8-C9-N10-O11 -12°	3.73
5	C1-S2-C5-C6 -68°; S7-C8-C9-N10 -179°; C8-C9-N10-O11 75°	5.13

FC(F)(F)C1CCN(Cl)CC1:

conformer	shape	ΔE (kJ/mol)
1	F1-C2-C5-C6 -58°; C2 on C5 equatorial; Cl9 on N8 equatorial	0.00
2	F1-C2-C5-C6 178°; C2 on C5 equatorial; Cl9 on N8 axial	5.59
3	F1-C2-C5-C6 176°; C2 on C5 axial; Cl9 on N8 axial	12.87

C[Si](C)(C)[C@H](N)C(=O)NCOC(F)(F)F:

conformer	shape	ΔE (kJ/mol)
1	C1-Si2-C5-N6 76°; Si2-C5-N6-H26 160°; Si2-C5-C7-O8 -71°; C5-C7-N9-C10 -167°; C7-N9-C10-O11 84°	0.00
2	C1-Si2-C5-N6 -46°; Si2-C5-N6-H26 160°; Si2-C5-C7-O8 -72°; C5-C7-N9-C10 -168°; C7-N9-C10-O11 87°	4.23
3	C1-Si2-C5-N6 73°; Si2-C5-N6-H26 38°; Si2-C5-C7-O8 -72°; C5-C7-N9-C10 176°; C7-N9-C10-O11 -91°	6.69
4	C1-Si2-C5-N6 172°; Si2-C5-N6-H26 171°; Si2-C5-C7-O8 88°; C5-C7-N9-C10 167°; C7-N9-C10-O11 -90°	10.25

CC(C)c1ccnn1[P@](C)CCCO:

conformer	shape	ΔE (kJ/mol)
1	C1-C2-C4-C5 -102°; N7-N8-P9-C10 65°; N8-P9-C11-C12 -59°; P9-C11-C12-C13 147°; C11-C12-C13-O14 -59°; hydrogen bond O14-H···N7 2.09 Å	0.00
2	C1-C2-C4-C5 -105°; N7-N8-P9-C10 53°; N8-P9-C11-C12 -66°; P9-C11-C12-C13 -68°; C11-C12-C13-O14 73°	0.63
3	C1-C2-C4-C5 -25°; N7-N8-P9-C10 58°; N8-P9-C11-C12 -83°; P9-C11-C12-C13 95°; C11-C12-C13-O14 -69°; hydrogen bond O14-H···N7 2.19 Å	2.28
4	C1-C2-C4-C5 -20°; N7-N8-P9-C10 37°; N8-P9-C11-C12 14°; P9-C11-C12-C13 92°; C11-C12-C13-O14 -58°; hydrogen bond O14-H···N7 1.90 Å	4.42
5	C1-C2-C4-C5 -25°; N7-N8-P9-C10 52°; N8-P9-C11-C12 -74°; P9-C11-C12-C13 -72°; C11-C12-C13-O14 -60°	4.65

NCCC#CCC(F)(F)F:

conformer	shape	ΔE (kJ/mol)
1	H11-N1-C2-C3 -57°; N1-C2-C3-C4 59°; C5-C6-C7-F8 179°	0.00
2	H11-N1-C2-C3 -61°; N1-C2-C3-C4 -60°; C5-C6-C7-F8 -61°	1.54
3	H11-N1-C2-C3 71°; N1-C2-C3-C4 179°; C5-C6-C7-F8 180°	3.26
4	H11-N1-C2-C3 -59°; N1-C2-C3-C4 -180°; C5-C6-C7-F8 -60°	3.85
5	H11-N1-C2-C3 173°; N1-C2-C3-C4 -64°; C5-C6-C7-F8 -60°	7.94